Calculated deprotonation enthalpies (isolated molecules, 298.15 K, from a machine-learned potential, ±0.03 eV):

COC(=O)c1ccc2c(CO)c[nH]c2c1

ion formed: atom, deprotonation enthalpy (eV)
- COC(=O)c1ccc2c(CO)c[n-]c2c1: N, 14.633
- COC(=O)c1ccc2c(C[O-])c[nH]c2c1: O, 15.975

CC(C)C1CC(C(N)=O)CCC1=O

- CC(C)C1CC(C([NH-])=O)CCC1=O: N, 15.180
- CC(C)[C-]1CC(C(N)=O)CCC1=O: C, 15.505
- CC(C)C1CC(C(N)=O)C[CH-]C1=O: C, 15.661
- CC(C)C1C[C-](C(N)=O)CCC1=O: C, 15.880